Calculated positions (Å), relaxed molecules. Atoms in the order of the SMILES, hydrogens last

| atom | x (Å) | y (Å) | z (Å) |
| --- | --- | --- | --- |
| O1 | -2.514 | -2.777 | 1.437 |
| B2 | -1.385 | -2.098 | 1.790 |
| O3 | -0.253 | -2.770 | 2.110 |
| C4 | -1.487 | -0.514 | 1.818 |
| O5 | -2.659 | -0.010 | 1.185 |
| C6 | -0.275 | 0.167 | 1.184 |
| O7 | 0.841 | -0.228 | 1.999 |
| C8 | -0.072 | -0.207 | -0.272 |
| C9 | 1.051 | 0.562 | -0.932 |
| C10 | 0.895 | 2.090 | -1.126 |
| C11 | 1.599 | 1.943 | -2.492 |
| C12 | 1.237 | 0.442 | -2.462 |
| H13 | -2.391 | -3.728 | 1.454 |
| H14 | 0.463 | -2.140 | 2.267 |
| H15 | -1.490 | -0.200 | 2.870 |
| H16 | -3.229 | -0.759 | 0.994 |
| H17 | -0.414 | 1.250 | 1.263 |
| H18 | 1.633 | 0.185 | 1.650 |
| H19 | -1.006 | 0.000 | -0.798 |
| H20 | 0.118 | -1.284 | -0.343 |
| H21 | 2.011 | 0.350 | -0.451 |
| H22 | -0.158 | 2.349 | -1.249 |
| H23 | 1.339 | 2.756 | -0.388 |
| H24 | 2.674 | 2.092 | -2.401 |
| H25 | 1.227 | 2.538 | -3.322 |
| H26 | 0.278 | 0.259 | -2.946 |
| H27 | 1.967 | -0.273 | -2.835 |

Bonds of each atom but hydrogen, with their lengths:
O1: B2 1.364, H13 0.959
B2: O1 1.364, O3 1.355, C4 1.588
O3: B2 1.355, H14 0.967
C4: B2 1.588, O5 1.424, C6 1.528, H15 1.098
O5: C4 1.424, H16 0.960
C6: C4 1.528, O7 1.437, C8 1.517, H17 1.095
O7: C6 1.437, H18 0.959
C8: C6 1.517, C9 1.513, H19 1.092, H20 1.096
C9: C8 1.513, C10 1.548, C12 1.546, H21 1.094
C10: C9 1.548, C11 1.544, H22 1.091, H23 1.089
C11: C10 1.544, C12 1.544, H24 1.089, H25 1.087
C12: C9 1.546, C11 1.544, H26 1.090, H27 1.088

SMILES: OB(O)[C@H](O)[C@@H](O)CC1CCC1

| atom | x (Å) | y (Å) | z (Å) |
| --- | --- | --- | --- |
| C1 | -0.848 | -1.195 | 3.006 |
| C2 | -0.433 | -0.613 | 1.686 |
| O3 | 0.371 | 0.294 | 1.615 |
| C4 | -1.071 | -1.214 | 0.440 |
| C5 | -0.366 | -0.726 | -0.776 |
| C6 | -0.824 | 0.303 | -1.481 |
| O7 | -0.066 | 0.993 | -2.402 |
| P8 | 1.445 | 1.317 | -1.967 |
| O9 | 2.377 | 0.212 | -2.139 |
| O10 | 1.724 | 2.581 | -2.855 |
| O11 | 1.323 | 1.939 | -0.536 |
| H12 | -1.932 | -1.301 | 3.051 |
| H13 | -0.493 | -0.570 | 3.818 |
| H14 | -0.420 | -2.194 | 3.101 |
| H15 | -1.062 | -2.302 | 0.534 |
| H16 | -2.123 | -0.911 | 0.446 |
| H17 | 0.633 | -1.097 | -0.971 |
| H18 | -1.810 | 0.728 | -1.353 |
| H19 | 2.518 | 2.446 | -3.380 |
| H20 | 1.057 | 1.312 | 0.163 |

Bonds of each atom but hydrogen, with their lengths:
C1: C2 1.501, H12 1.090, H13 1.084, H14 1.091
C2: C1 1.501, O3 1.214, C4 1.523
O3: C2 1.214
C4: C2 1.523, C5 1.488, H15 1.092, H16 1.095
C5: C4 1.488, C6 1.329, H17 1.083
C6: C5 1.329, O7 1.378, H18 1.081
O7: C6 1.378, P8 1.605
P8: O7 1.605, O9 1.456, O10 1.570, O11 1.565
O9: P8 1.456
O10: P8 1.570, H19 0.961
O11: P8 1.565, H20 0.976

Double bonds: C2=O3, C5=C6, P8=O9

SMILES: CC(=O)C/C=C/OP(=O)(O)O

| atom | x (Å) | y (Å) | z (Å) |
| --- | --- | --- | --- |
| O1 | 1.622 | -0.195 | -2.532 |
| B2 | 2.210 | 1.026 | -2.683 |
| O3 | 2.970 | 1.252 | -3.794 |
| C4 | 2.060 | 2.180 | -1.651 |
| C5 | 1.336 | 2.102 | -0.531 |
| O6 | 0.637 | 0.974 | -0.206 |
| C7 | 0.016 | 1.003 | 1.083 |
| C8 | -0.815 | -0.231 | 1.232 |
| C9 | -0.431 | -1.248 | 2.099 |
| C10 | -1.193 | -2.406 | 2.225 |
| C11 | -2.337 | -2.522 | 1.459 |
| F12 | -3.079 | -3.634 | 1.568 |
| C13 | -2.747 | -1.532 | 0.581 |
| C14 | -1.978 | -0.383 | 0.476 |
| H15 | 1.115 | -0.237 | -1.715 |
| H16 | 2.997 | 0.476 | -4.358 |
| H17 | 2.557 | 3.126 | -1.818 |
| H18 | 1.240 | 2.913 | 0.183 |
| H19 | 0.786 | 1.045 | 1.856 |
| H20 | -0.602 | 1.902 | 1.152 |
| H21 | 0.473 | -1.142 | 2.684 |
| H22 | -0.911 | -3.204 | 2.894 |
| H23 | -3.649 | -1.669 | 0.003 |
| H24 | -2.277 | 0.402 | -0.205 |

Bonds of each atom but hydrogen, with their lengths:
O1: B2 1.364, H15 0.962
B2: O1 1.364, O3 1.365, C4 1.555
O3: B2 1.365, H16 0.960
C4: B2 1.555, C5 1.336, H17 1.082
C5: C4 1.336, O6 1.366, H18 1.085
O6: C5 1.366, C7 1.431
C7: O6 1.431, C8 1.495, H19 1.092, H20 1.093
C8: C7 1.495, C9 1.390, C14 1.395
C9: C8 1.390, C10 1.392, H21 1.082
C10: C9 1.392, C11 1.382, H22 1.079
C11: C10 1.382, F12 1.341, C13 1.385
F12: C11 1.341
C13: C11 1.385, C14 1.387, H23 1.080
C14: C8 1.395, C13 1.387, H24 1.081

Double bond: C4=C5
Aromatic bonds: C8:C9, C8:C14, C9:C10, C10:C11, C11:C13, C13:C14

SMILES: OB(O)/C=C\OCc1ccc(F)cc1

| atom | x (Å) | y (Å) | z (Å) |
| --- | --- | --- | --- |
| C1 | -1.782 | -0.930 | -1.131 |
| O2 | -1.343 | -1.109 | 0.208 |
| C3 | -1.365 | 0.082 | 0.915 |
| C4 | -0.673 | 0.080 | 2.240 |
| C5 | -0.085 | 0.853 | 1.101 |
| O6 | 1.101 | 0.293 | 0.589 |
| C7 | 1.381 | 0.607 | -0.693 |
| C8 | 2.627 | -0.091 | -1.145 |
| O9 | 0.704 | 1.346 | -1.359 |
| H10 | -1.197 | -0.164 | -1.641 |
| H11 | -1.657 | -1.886 | -1.631 |
| H12 | -2.838 | -0.649 | -1.154 |
| H13 | -2.274 | 0.665 | 0.804 |
| H14 | -1.112 | 0.615 | 3.068 |
| H15 | -0.157 | -0.836 | 2.482 |
| H16 | -0.109 | 1.932 | 1.086 |
| H17 | 2.456 | -1.165 | -1.131 |
| H18 | 3.444 | 0.123 | -0.460 |
| H19 | 2.879 | 0.233 | -2.148 |

Bonds of each atom but hydrogen, with their lengths:
C1: O2 1.420, H10 1.090, H11 1.086, H12 1.093
O2: C1 1.420, C3 1.385
C3: O2 1.385, C4 1.495, C5 1.506, H13 1.086
C4: C3 1.495, C5 1.497, H14 1.079, H15 1.079
C5: C3 1.506, C4 1.497, O6 1.408, H16 1.079
O6: C5 1.408, C7 1.349
C7: O6 1.349, C8 1.498, O9 1.203
C8: C7 1.498, H17 1.088, H18 1.087, H19 1.084
O9: C7 1.203

Double bond: C7=O9

SMILES: CO[C@H]1C[C@H]1OC(C)=O

| atom | x (Å) | y (Å) | z (Å) |
| --- | --- | --- | --- |
| C1 | 2.011 | 0.107 | 0.751 |
| C2 | 0.748 | -0.256 | 0.479 |
| C3 | -0.334 | 0.029 | 1.412 |
| C4 | -1.621 | -0.277 | 1.197 |
| O5 | -2.636 | -0.036 | 2.066 |
| C6 | 0.446 | -1.015 | -0.789 |
| O7 | -0.543 | -0.417 | -1.605 |
| C8 | -0.139 | 0.840 | -2.103 |
| H9 | 2.266 | 0.610 | 1.674 |
| H10 | 2.812 | -0.105 | 0.058 |
| H11 | -0.061 | 0.524 | 2.340 |
| H12 | -1.973 | -0.737 | 0.287 |
| H13 | -2.279 | 0.374 | 2.858 |
| H14 | 0.058 | -2.004 | -0.544 |
| H15 | 1.375 | -1.139 | -1.356 |
| H16 | 0.013 | 1.562 | -1.297 |
| H17 | -0.933 | 1.190 | -2.756 |
| H18 | 0.790 | 0.752 | -2.675 |

Bonds of each atom but hydrogen, with their lengths:
C1: C2 1.342, H9 1.082, H10 1.080
C2: C1 1.342, C3 1.457, C6 1.508
C3: C2 1.457, C4 1.340, H11 1.087
C4: C3 1.340, O5 1.358, H12 1.079
O5: C4 1.358, H13 0.961
C6: C2 1.508, O7 1.415, H14 1.090, H15 1.095
O7: C6 1.415, C8 1.411
C8: O7 1.411, H16 1.093, H17 1.086, H18 1.095

Double bonds: C1=C2, C3=C4

SMILES: C=C(/C=C/O)COC

| atom | x (Å) | y (Å) | z (Å) |
| --- | --- | --- | --- |
| C1 | -0.351 | -1.107 | -2.712 |
| C2 | -0.763 | -0.162 | -2.085 |
| C3 | -1.266 | 0.975 | -1.364 |
| N4 | -2.159 | 0.789 | -0.203 |
| C5 | -0.793 | 1.259 | 0.028 |
| C6 | 0.185 | 0.397 | 0.702 |
| C7 | 1.387 | 0.655 | 1.277 |
| C8 | 1.874 | -0.600 | 1.766 |
| C9 | 0.928 | -1.516 | 1.455 |
| O10 | -0.114 | -0.926 | 0.807 |
| H11 | 0.013 | -1.942 | -3.256 |
| H12 | -1.532 | 1.825 | -1.977 |
| H13 | -2.193 | -0.203 | 0.015 |
| H14 | -0.722 | 2.301 | 0.310 |
| H15 | 1.866 | 1.616 | 1.341 |
| H16 | 2.799 | -0.789 | 2.281 |
| H17 | 0.839 | -2.574 | 1.616 |

Bonds of each atom but hydrogen, with their lengths:
C1: C2 1.207, H11 1.061
C2: C1 1.207, C3 1.437
C3: C2 1.437, N4 1.476, C5 1.497, H12 1.081
N4: C3 1.476, C5 1.463, H13 1.016
C5: C3 1.497, N4 1.463, C6 1.468, H14 1.082
C6: C5 1.468, C7 1.357, O10 1.360
C7: C6 1.357, C8 1.432, H15 1.076
C8: C7 1.432, C9 1.353, H16 1.075
C9: C8 1.353, O10 1.362, H17 1.074
O10: C6 1.360, C9 1.362

Triple bond: C1#C2
Aromatic bonds: C6:C7, C6:O10, C7:C8, C8:C9, C9:O10

SMILES: C#C[C@H]1N[C@H]1c1ccco1

| atom | x (Å) | y (Å) | z (Å) |
| --- | --- | --- | --- |
| C1 | 2.598 | -1.980 | 0.028 |
| C2 | 1.258 | -2.530 | -0.445 |
| C3 | 0.289 | -1.433 | -0.796 |
| C4 | -1.184 | -1.667 | -0.711 |
| C5 | -0.507 | -0.780 | 0.308 |
| C6 | -0.728 | 0.684 | 0.327 |
| C7 | -0.624 | 1.382 | 1.532 |
| C8 | -0.798 | 2.760 | 1.590 |
| C9 | -1.082 | 3.453 | 0.425 |
| Cl10 | -1.303 | 5.171 | 0.480 |
| C11 | -1.196 | 2.788 | -0.788 |
| C12 | -1.019 | 1.411 | -0.830 |
| H13 | 3.054 | -1.360 | -0.744 |
| H14 | 2.470 | -1.361 | 0.916 |
| H15 | 3.294 | -2.782 | 0.270 |
| H16 | 1.407 | -3.178 | -1.311 |
| H17 | 0.815 | -3.153 | 0.336 |
| H18 | 0.620 | -0.755 | -1.573 |
| H19 | -1.520 | -2.638 | -0.375 |
| H20 | -1.830 | -1.186 | -1.431 |
| H21 | -0.371 | -1.219 | 1.289 |
| H22 | -0.399 | 0.840 | 2.441 |
| H23 | -0.714 | 3.288 | 2.528 |
| H24 | -1.421 | 3.343 | -1.687 |
| H25 | -1.110 | 0.905 | -1.781 |

Bonds of each atom but hydrogen, with their lengths:
C1: C2 1.524, H13 1.090, H14 1.090, H15 1.089
C2: C1 1.524, C3 1.505, H16 1.092, H17 1.093
C3: C2 1.505, C4 1.494, C5 1.510, H18 1.083
C4: C3 1.494, C5 1.511, H19 1.081, H20 1.080
C5: C3 1.510, C4 1.511, C6 1.481, H21 1.083
C6: C5 1.481, C7 1.396, C12 1.397
C7: C6 1.396, C8 1.390, H22 1.082
C8: C7 1.390, C9 1.385, H23 1.080
C9: C8 1.385, Cl10 1.733, C11 1.388
Cl10: C9 1.733
C11: C9 1.388, C12 1.389, H24 1.080
C12: C6 1.397, C11 1.389, H25 1.081

Aromatic bonds: C6:C7, C6:C12, C7:C8, C8:C9, C9:C11, C11:C12

SMILES: CC[C@H]1C[C@@H]1c1ccc(Cl)cc1

| atom | x (Å) | y (Å) | z (Å) |
| --- | --- | --- | --- |
| O1 | 0.110 | -1.252 | -1.672 |
| S2 | 0.125 | 0.163 | -1.505 |
| O3 | 0.733 | 1.005 | -2.470 |
| O4 | -1.345 | 0.693 | -1.326 |
| C5 | 0.819 | 0.498 | 0.096 |
| C6 | 0.257 | -0.430 | 1.151 |
| O7 | -1.159 | -0.239 | 1.205 |
| H8 | -1.706 | 0.260 | -0.528 |
| H9 | 1.891 | 0.343 | -0.012 |
| H10 | 0.627 | 1.546 | 0.319 |
| H11 | 0.704 | -0.189 | 2.116 |
| H12 | 0.489 | -1.461 | 0.887 |
| H13 | -1.544 | -0.936 | 1.737 |

Bonds of each atom but hydrogen, with their lengths:
O1: S2 1.425
S2: O1 1.425, O3 1.418, O4 1.573, C5 1.777
O3: S2 1.418
O4: S2 1.573, H8 0.977
C5: S2 1.777, C6 1.513, H9 1.089, H10 1.089
C6: C5 1.513, O7 1.430, H11 1.090, H12 1.089
O7: C6 1.430, H13 0.958

Double bonds: O1=S2, S2=O3

SMILES: O=S(=O)(O)CCO